Conformers, calculated (isolated molecules, atoms numbered as in the SMILES, hydrogens last, ±0.4 kJ/mol):

C=C(C)[C@@H]1CC[C@@H](C)C1

| conformer | shape | relative energy (kJ/mol) |
| --- | --- | --- |
| 1 | C1-C2-C4-C5 -115° | 0.00 |
| 2 | C1-C2-C4-C5 1° | 0.21 |
| 3 | C1-C2-C4-C5 108° | 1.74 |
| 4 | C1-C2-C4-C5 11° | 1.96 |
| 5 | C1-C2-C4-C5 104° | 2.81 |

C=C(C)[C@@H]1CC[C@@H](C2CC2)C1

| conformer | shape | relative energy (kJ/mol) |
| --- | --- | --- |
| 1 | C1-C2-C4-C5 -1°; C6-C7-C8-C9 -84° | 0.00 |
| 2 | C1-C2-C4-C5 120°; C6-C7-C8-C9 -84° | 0.76 |
| 3 | C1-C2-C4-C5 -116°; C6-C7-C8-C9 -159° | 1.81 |
| 4 | C1-C2-C4-C5 0°; C6-C7-C8-C9 87° | 2.46 |
| 5 | C1-C2-C4-C5 1°; C6-C7-C8-C9 45° | 3.23 |

C=C(C)[C@@H]1CC[C@H](C2CC2)C1

| conformer | shape | relative energy (kJ/mol) |
| --- | --- | --- |
| 1 | C1-C2-C4-C5 122°; C6-C7-C8-C9 86° | 0.00 |
| 2 | C1-C2-C4-C5 -110°; C6-C7-C8-C9 86° | 0.62 |
| 3 | C1-C2-C4-C5 -5°; C6-C7-C8-C9 87° | 1.35 |
| 4 | C1-C2-C4-C5 0°; C6-C7-C8-C9 88° | 1.35 |
| 5 | C1-C2-C4-C5 -130°; C6-C7-C8-C9 87° | 2.25 |

C=C(C)[C@@H]1CC[C@H](CC)C1

| conformer | shape | relative energy (kJ/mol) |
| --- | --- | --- |
| 1 | C1-C2-C4-C5 120°; C6-C7-C8-C9 63° | 0.00 |
| 2 | C1-C2-C4-C5 120°; C6-C7-C8-C9 178° | 0.20 |
| 3 | C1-C2-C4-C5 -3°; C6-C7-C8-C9 179° | 0.93 |
| 4 | C1-C2-C4-C5 -112°; C6-C7-C8-C9 63° | 1.01 |
| 5 | C1-C2-C4-C5 -127°; C6-C7-C8-C9 -180° | 1.37 |

C=C(C)[C@@H]1CC[C@H](Cl)C1

| conformer | shape | relative energy (kJ/mol) |
| --- | --- | --- |
| 1 | C1-C2-C4-C5 -117° | 0.00 |
| 2 | C1-C2-C4-C5 120° | 1.94 |
| 3 | C1-C2-C4-C5 -113° | 2.41 |
| 4 | C1-C2-C4-C5 1° | 2.55 |
| 5 | C1-C2-C4-C5 12° | 5.33 |

C=C(C)[C@@H]1CC[C@H](N)C1

| conformer | shape | relative energy (kJ/mol) |
| --- | --- | --- |
| 1 | C1-C2-C4-C5 120°; C6-C7-N8-H21 -62° | 0.00 |
| 2 | C1-C2-C4-C5 -113°; C6-C7-N8-H21 -55° | 1.70 |
| 3 | C1-C2-C4-C5 -5°; C6-C7-N8-H21 -180° | 1.93 |
| 4 | C1-C2-C4-C5 11°; C6-C7-N8-H21 -55° | 3.10 |
| 5 | C1-C2-C4-C5 11°; C6-C7-N8-H21 -62° | 4.16 |